## Reaction enthalpies from bond strengths, computed (isolated molecules, 298.15 K, bond dissociation enthalpies in kJ/mol, ±2 kJ/mol)

O=[N+]([O-])COc1cccc(-c2ccccc2)c1 + hydrogen chloride, Cl → O=[N+]([O-])COc1cccc(Cl)c1 + benzene, c1ccccc1
Broken: C-C in O=[N+]([O-])COc1cccc(-c2ccccc2)c1 496.5, Cl-H in hydrogen chloride, Cl 431.1
Formed: C-Cl in O=[N+]([O-])COc1cccc(Cl)c1 404.2, C-H in benzene, c1ccccc1 471.0
ΔH = 927.6 - 875.2 = 52.4 kJ/mol

O=[N+]([O-])COc1cccc(C(F)(F)F)c1 + methane, C → Cc1cccc(C(F)(F)F)c1 + O=[N+]([O-])CO
Broken: C-O in O=[N+]([O-])COc1cccc(C(F)(F)F)c1 422.1, C-H in methane, C 438.0
Formed: C-C in Cc1cccc(C(F)(F)F)c1 435.3, O-H in O=[N+]([O-])CO 453.5
ΔH = 860.1 - 888.8 = -28.7 kJ/mol

O=[N+]([O-])COc1cccc(CO)c1 + hydrogen, [H][H] → O=[N+]([O-])CO + benzyl alcohol, OCc1ccccc1
Broken: O-C in O=[N+]([O-])COc1cccc(CO)c1 423.9, H-H in hydrogen, [H][H] 435.4
Formed: O-H in O=[N+]([O-])CO 453.5, C-H in benzyl alcohol, OCc1ccccc1 470.7
ΔH = 859.3 - 924.2 = -64.9 kJ/mol

O=[N+]([O-])COc1cccc(S)c1 + methane, C → CC[N+](=O)[O-] + Oc1cccc(S)c1
Broken: C-O in O=[N+]([O-])COc1cccc(S)c1 274.2, C-H in methane, C 438.0
Formed: C-C in CC[N+](=O)[O-] 381.0, O-H in Oc1cccc(S)c1 367.5
ΔH = 712.2 - 748.5 = -36.3 kJ/mol

O=[N+]([O-])COc1cccc([N+](=O)[O-])c1 + hydrogen, [H][H] → O=[NH+][O-] + COc1cccc([N+](=O)[O-])c1
Broken: N-C in O=[N+]([O-])COc1cccc([N+](=O)[O-])c1 237.7, H-H in hydrogen, [H][H] 435.4
Formed: N-H in O=[NH+][O-] 294.5, C-H in COc1cccc([N+](=O)[O-])c1 412.3
ΔH = 673.1 - 706.8 = -33.7 kJ/mol

O=[N+]([O-])c1cccc(OCCO)c1 + water, O → O=[N+]([O-])c1cccc(OCCOO)c1 + hydrogen, [H][H]
Broken: O-H in O=[N+]([O-])c1cccc(OCCO)c1 448.4, O-H in water, O 496.4
Formed: O-O in O=[N+]([O-])c1cccc(OCCOO)c1 186.4, H-H in hydrogen, [H][H] 435.4
ΔH = 944.8 - 621.8 = 323.0 kJ/mol